# Reaction enthalpies from bond strengths (calculated, isolated molecules, 298.15 K, bond dissociation enthalpies in kJ/mol, from a machine-learned potential, ±2 kJ/mol)

NC(=O)c1csc(S)n1 + hydrogen chloride, Cl → NC(=O)c1nc(S)sc1Cl + hydrogen, [H][H]
Broken: C-H in NC(=O)c1csc(S)n1 505.2, Cl-H in hydrogen chloride, Cl 431.1
Formed: C-Cl in NC(=O)c1nc(S)sc1Cl 406.4, H-H in hydrogen, [H][H] 435.4
ΔH = 936.3 - 841.8 = 94.5 kJ/mol

NCCOc1cccc(CO)c1 + bromine, BrBr → NCCOc1cccc(Br)c1 + OCBr
Broken: C-C in NCCOc1cccc(CO)c1 414.7, Br-Br in bromine, BrBr 192.5
Formed: C-Br in NCCOc1cccc(Br)c1 343.1, C-Br in OCBr 287.5
ΔH = 607.2 - 630.6 = -23.4 kJ/mol

NCNC(=O)c1cccc([N+](=O)[O-])c1 + hydrogen sulfide, S → NC(S)NC(=O)c1cccc([N+](=O)[O-])c1 + hydrogen, [H][H]
Broken: C-H in NCNC(=O)c1cccc([N+](=O)[O-])c1 388.1, S-H in hydrogen sulfide, S 380.5
Formed: C-S in NC(S)NC(=O)c1cccc([N+](=O)[O-])c1 282.4, H-H in hydrogen, [H][H] 435.4
ΔH = 768.6 - 717.8 = 50.8 kJ/mol

OC(Cl)Cl + methane, C → methanol, CO + dichloromethane, ClCCl
Broken: O-C in OC(Cl)Cl 398.7, C-H in methane, C 438.0
Formed: O-C in methanol, CO 384.1, C-H in dichloromethane, ClCCl 400.8
ΔH = 836.7 - 784.9 = 51.8 kJ/mol

O=[N+]([O-])c1cccnn1 + hydrogen bromide, Br → O=[N+]([O-])c1cc(Br)cnn1 + hydrogen, [H][H]
Broken: C-H in O=[N+]([O-])c1cccnn1 471.8, Br-H in hydrogen bromide, Br 364.7
Formed: C-Br in O=[N+]([O-])c1cc(Br)cnn1 333.7, H-H in hydrogen, [H][H] 435.4
ΔH = 836.5 - 769.1 = 67.4 kJ/mol